Geometry, computed (gas phase, Å, at the energy minimum)

21
C8H7ClF2N2O
F -4.88 0.83 -0.97
H -3.46 2.16 -0.44
F -4.34 1.21 1.09
C 2.86 0.67 0.42
C 1.44 -1.63 -0.19
C 3.53 -0.53 0.24
N -2.83 0.21 -0.30
C 0.76 -0.42 -0.01
H 3.42 1.56 0.65
C 1.48 0.73 0.29
H 0.96 1.67 0.43
N -0.64 -0.46 -0.13
H -1.03 -1.37 -0.33
Cl 5.25 -0.60 0.40
H 3.35 -2.63 -0.20
H -3.09 -0.73 -0.03
C 2.82 -1.69 -0.06
H 0.89 -2.53 -0.42
C -1.50 0.60 -0.16
O -1.17 1.77 -0.10
C -3.84 1.18 -0.18

Structure: O=C(Nc1ccc(Cl)cc1)NC(F)F

28
C13H10Cl2N2O
N 1.55 0.62 -1.51
H -3.94 3.51 0.26
C -1.65 1.02 0.24
O -0.04 2.18 -1.89
C -2.24 2.24 -0.05
Cl -5.67 2.06 1.99
H 3.48 -3.52 -1.80
N -0.39 0.63 -0.24
C -4.12 1.66 1.32
C 2.12 -0.53 -0.93
H -0.04 -0.25 0.12
C 2.31 -0.61 0.46
H 3.02 -1.81 2.09
H 2.40 -1.52 -2.80
H 2.03 0.22 1.08
H 1.92 0.92 -2.40
C -3.54 0.44 1.63
H -1.74 2.94 -0.71
C 2.54 -1.58 -1.74
H -1.85 -0.84 1.32
C -3.48 2.56 0.49
Cl 4.03 -4.18 0.90
H -4.05 -0.26 2.28
C 3.30 -2.78 0.20
C 0.33 1.21 -1.25
C -2.31 0.12 1.09
C 3.15 -2.70 -1.18
C 2.88 -1.74 1.02

Structure: O=C(Nc1ccc(Cl)cc1)Nc1ccc(Cl)cc1

23
C9H9FN2O2
C 3.08 1.77 -2.26
C 2.32 1.60 -1.03
C -1.45 -2.91 0.83
C -1.81 -0.19 1.36
H -1.32 -3.97 0.64
C 0.03 1.65 -0.17
H 0.71 -0.14 -0.83
H -3.41 -0.83 2.64
C -2.63 -1.14 1.96
O -0.82 2.33 0.38
H 2.84 1.37 -0.10
H -1.95 0.86 1.55
C -2.44 -2.48 1.69
H 4.16 1.71 -2.24
O 2.40 0.54 -1.98
N 0.08 0.28 -0.16
C -0.81 -0.60 0.48
H 1.04 3.22 -0.85
F -3.23 -3.39 2.28
C -0.63 -1.96 0.23
H 0.15 -2.29 -0.45
H 2.63 2.35 -3.06
N 1.05 2.22 -0.92

Structure: O=C(Nc1ccc(F)cc1)N[C@@H]1CO1

25
C10H12N2O
H 3.79 2.50 1.13
H -1.70 -1.15 -2.22
H -0.16 3.85 2.06
C 0.51 3.12 1.62
H -3.26 -1.26 -0.26
C 0.83 1.04 0.44
N 0.21 -0.07 -0.16
N -0.08 -2.11 -1.20
C -0.02 1.99 1.01
H -1.09 1.85 0.97
C -2.39 -3.03 -1.29
H -1.95 -3.96 -1.00
C 1.89 3.32 1.67
C 2.72 2.36 1.10
C 0.81 -1.15 -0.76
H 2.86 0.49 0.04
C -2.41 -1.93 -0.27
C -1.46 -1.86 -1.44
H -3.22 -3.10 -1.98
H 0.38 -2.78 -1.79
C 2.21 1.23 0.48
H 2.30 4.19 2.14
O 2.01 -1.30 -0.89
H -0.79 -0.11 -0.08
H -1.97 -2.15 0.69

Structure: O=C(Nc1ccccc1)NC1CC1

28
C11H14N2O
H 2.75 0.68 0.73
C 3.81 -1.20 0.38
H -1.24 1.80 -2.13
C -3.12 -0.57 1.12
C -2.57 1.95 0.12
H 4.26 -1.21 1.37
H 4.53 -1.58 -0.34
H 1.86 -1.82 1.14
H -1.79 -1.30 -0.40
C -2.23 -0.43 0.06
H 0.20 -0.33 0.16
H -3.96 2.67 1.58
N -1.06 1.02 -1.52
C -3.74 0.54 1.68
C -3.47 1.80 1.16
O 0.88 0.84 -2.66
C -1.94 0.84 -0.44
C 3.15 0.11 -0.10
H 2.40 -2.91 -0.15
H 3.71 0.77 -0.76
N 0.67 -0.34 -0.73
H -2.34 2.94 -0.27
C 0.22 0.52 -1.69
H 2.31 -1.00 -1.77
H -3.34 -1.56 1.50
C 2.43 -1.89 0.22
C 2.05 -0.76 -0.74
H -4.44 0.42 2.50

Structure: O=C(Nc1ccccc1)NC1CCC1

25
C11H10N2OS
H 0.30 -1.29 1.67
H 0.93 -3.56 -3.07
N -0.49 0.81 -2.38
O -0.54 2.60 -0.99
H -0.87 1.44 -3.06
H 0.68 -0.97 4.08
C 0.33 -0.29 2.08
N -0.05 0.53 -0.13
S -1.98 -1.46 -2.74
H 0.40 3.27 3.53
C 0.57 1.18 3.97
H 1.60 -1.02 -2.70
C -1.14 -2.93 -2.98
H 0.02 -0.44 -0.39
C 0.17 2.10 1.76
C 0.54 -0.11 3.44
C -0.50 -0.57 -2.63
H 0.73 1.32 5.03
C 0.38 2.26 3.13
H -1.68 -3.84 -3.14
C 0.59 -1.39 -2.75
H 0.02 2.94 1.11
C 0.14 0.80 1.24
C 0.22 -2.75 -2.95
C -0.37 1.40 -1.12

Structure: O=C(Nc1ccccc1)Nc1cccs1